Computed bonds broken and formed (isolated molecules, 298.15 K, bond dissociation enthalpies in kcal/mol, from a machine-learned potential, ±0.5 kcal/mol)

CC(C)C1CCCCO1 + BrBr (bromine) -> BrC1CCCCO1 + CC(C)Br
Broken: C-C in CC(C)C1CCCCO1 86.0, Br-Br in BrBr (bromine) 46.0
Formed: C-Br in BrC1CCCCO1 71.2, C-Br in CC(C)Br 71.2
ΔH = 132.0 - 142.4 = -10.4 kcal/mol